Geometry (computed, gas phase, Å, at the energy minimum)

**c1ccc(CCC[C@H]2CC[C@H]3NCN[C@@H]4CNC[C@]234)cc1, C18H27N3**

Rotational constants (GHz): 0.545, 0.196, 0.175

48
c1ccc(CCC[C@H]2CC[C@H]3NCN[C@@H]4CNC[C@]234)cc1 C18H27N3
C 2.7273 -1.0569 0.1730
H -3.3052 3.4880 -0.2325
C -0.3259 2.6289 -0.2924
H -0.3990 -1.9999 -0.9044
H -0.4349 -0.9316 1.5827
C -4.9331 0.5646 -0.7704
H 0.3245 -4.1469 -0.0850
C 0.6560 -2.1917 -0.6564
H 0.5150 1.4706 1.3190
H 2.9416 -0.7615 -1.9505
H -1.3378 3.5034 -1.9765
C 1.1822 -1.0179 0.1708
C -1.1660 2.5044 -1.5704
H -1.9884 0.0207 -2.3573
H -4.1330 -1.0954 -1.8701
H 2.9314 -2.1403 2.5683
C -4.6937 1.8576 -0.3141
H 4.1551 0.0980 -1.0038
H 3.2194 -0.6215 3.4499
H 2.4936 1.6663 -0.1609
H 0.2266 0.1156 -1.3781
C -0.0213 1.2952 0.3845
C -3.4832 2.4811 -0.5893
H 1.0901 -3.3420 2.3202
H 1.2056 -2.3243 -1.5900
H -5.8743 0.0778 -0.5572
H 4.2530 -0.4675 1.3766
H -0.9714 0.8226 0.6467
C -2.4896 1.8305 -1.3241
C 2.7301 -1.0518 2.5776
C 3.1059 -0.2005 -1.0282
N 1.3127 -0.7585 2.6522
H -0.6130 1.9487 -2.3296
C 0.8078 0.3511 -0.4803
H 2.0472 1.5288 -1.8637
N 0.8447 -3.3389 0.2238
C 2.1412 0.9767 -0.9283
C -3.9553 -0.0926 -1.5068
N 3.2422 -0.4140 1.3823
C 0.5694 -1.3520 1.5481
H -0.8635 3.2635 0.4161
C 0.4409 -2.8991 1.5625
H 3.0710 -2.0953 0.0864
H 0.9361 -1.0855 3.5325
H 0.6040 3.1494 -0.5312
H -5.4513 2.3798 0.2536
H -0.5905 -3.1763 1.8050
C -2.7446 0.5384 -1.7801

**c1ccc(CCCC2CCCC2)cc1, C14H20**

Rotational constants (GHz): 1.342, 0.295, 0.288

34
c1ccc(CCCC2CCCC2)cc1 C14H20
H -1.7877 0.0229 -3.1400
H -0.5764 -0.3872 -0.1070
C 0.7715 -0.0627 3.0879
H -2.5123 -0.2318 2.3129
H -1.7146 0.8724 -0.5492
C 1.5847 -0.1865 -3.5020
H 2.1470 -1.1137 -3.6004
H 2.1515 0.5831 -4.0240
H 1.6266 0.5946 2.9874
C 0.1632 -0.3187 -4.0993
H 1.0994 1.3347 0.5334
H -0.1141 2.4307 2.4182
C -1.5495 -0.5244 2.7122
H -0.0516 0.5353 -4.7426
C 1.3827 0.1847 -2.0183
C -1.4145 -1.7467 3.3641
C -0.4611 0.3334 2.5649
C -0.5882 1.6414 1.8317
H 0.0126 2.6061 0.0055
C -0.0741 0.6466 -1.9134
C 0.0441 1.6023 0.4379
H -2.2719 -2.3965 3.4706
H -0.0748 -3.0769 4.3881
H -1.6445 1.9034 1.7393
H 1.8744 -1.5693 4.1413
C -0.6478 0.6291 -0.5069
C -0.7747 -0.2933 -2.8916
C 0.9130 -1.2820 3.7386
C -0.1818 -2.1298 3.8784
H 2.0950 0.9334 -1.6746
H 0.0466 -1.2150 -4.7059
H -0.8374 -1.2873 -2.4386
H -0.1451 1.6662 -2.3129
H 1.5098 -0.6981 -1.3853

**c1ccc(CCCC2CCCCC2)cc1, C15H22**

Rotational constants (GHz): 1.223, 0.292, 0.264

37
c1ccc(CCCC2CCCCC2)cc1 C15H22
C 3.2440 -1.5938 -0.7063
C 0.9272 -1.2333 -1.6184
H -0.4826 1.0416 2.1733
H -2.9887 -1.0087 0.2424
C 3.6198 1.1242 -0.3082
C 0.1113 -2.0116 -0.5805
H 1.1376 -1.8928 -2.4628
H -0.7811 -2.4146 -1.0629
H 0.6968 -2.8733 -0.2518
C 2.2233 -0.7089 -1.0606
H 3.7594 2.1857 -0.1576
H -2.2195 -0.7529 -1.3150
H 3.1040 -2.6562 -0.8634
C -2.4283 -0.2791 -0.3540
C -3.5726 1.6774 0.7449
H -1.9509 0.0944 2.3521
H -2.7565 1.6495 -1.2403
C -0.2779 -1.1930 0.6473
H 5.5496 0.5945 0.4708
H -4.1655 2.5764 0.5693
H -1.7111 2.7436 0.8583
H -4.1703 1.0214 1.3853
H -0.8285 -1.8394 1.3378
C 2.4296 0.6539 -0.8567
C -2.2738 2.0253 1.4627
H -4.2183 0.6941 -1.0696
C 4.6247 0.2326 0.0448
C -3.2859 0.9640 -0.5708
C -1.4219 0.7799 1.6805
H -2.4830 2.5109 2.4172
C 4.4336 -1.1310 -0.1586
H 5.2122 -1.8322 0.1072
H 1.6515 1.3551 -1.1306
C -1.1253 0.0473 0.3731
H -0.5519 0.7341 -0.2615
H 0.3385 -0.4016 -2.0091
H 0.6308 -0.8836 1.1715

**c1ccc(CCC[C@H]2CCCC[C@H]2CNc2nnc[nH]2)cc1, C18H26N4**

Rotational constants (GHz): 0.303, 0.279, 0.181

48
c1ccc(CCC[C@H]2CCCC[C@H]2CNc2nnc[nH]2)cc1 C18H26N4
C 0.1547 2.8157 -1.6992
C 1.5110 1.6985 3.6931
H -1.4185 2.4226 -3.1313
H -1.4951 1.4365 -1.6821
C 0.0269 -0.9270 -1.2103
H 2.4424 1.3527 -2.1534
C -2.9514 -0.6410 2.1204
H -3.5046 -0.8763 0.0641
N 1.2034 0.6373 2.8805
C 1.0356 2.0512 -0.7182
H -0.4929 -2.3701 3.6850
H -2.6499 -3.1146 -1.1771
H 3.1423 -0.7093 -0.9039
H 0.7007 -1.6824 -0.7905
N 2.5325 2.3508 3.2284
C 1.7889 0.9031 -1.3957
C -1.0282 -2.5743 1.6152
H -0.3357 -0.3289 -0.3719
C -1.8714 -2.1716 0.5805
N 2.9343 1.7138 2.0552
H 1.3335 -0.7753 0.8002
C -1.1435 -2.0259 2.8917
H -0.9984 -3.5539 -0.7756
C 0.8403 -0.0435 -2.1626
H -3.7052 0.1097 2.3115
H -0.9002 -2.1572 -2.7335
C -1.7001 -2.7185 -0.8132
H -2.2019 -0.6275 4.1360
H -0.3918 3.6002 -1.1740
H 3.5747 0.8367 -0.1860
H 0.4319 -0.0041 2.9609
H -1.9634 -0.9522 -2.0332
N 2.1700 -0.2217 0.8626
C 2.1249 0.7024 1.8766
C -1.1697 -1.6638 -1.7968
H -0.7046 0.1134 -3.6727
H -0.2787 -3.3322 1.4237
C -2.1025 -1.0515 3.1463
H 0.9689 1.9345 4.5911
H 1.7535 2.7179 -0.2395
C -2.8380 -1.2004 0.8538
C -0.8071 1.8743 -2.4130
H 0.4038 1.6616 0.0859
H 0.6242 1.2355 -3.8684
H 0.7851 3.3112 -2.4439
C -0.0300 0.7721 -3.1238
C 2.7376 0.1831 -0.4228
H 1.4617 -0.7115 -2.7699

**c1ccc(CCC[C@H]2CCCC[C@@H]2CNc2nnc[nH]2)cc1, C18H26N4**

Rotational constants (GHz): 0.367, 0.181, 0.134

48
c1ccc(CCC[C@H]2CCCC[C@@H]2CNc2nnc[nH]2)cc1 C18H26N4
C -1.9517 1.8885 -1.4124
C -0.9101 -0.5297 1.2499
H 1.4740 0.1600 -0.1604
H -2.1943 -4.2453 -0.9580
H -1.3894 -1.1698 1.9986
N -1.9119 2.3766 -0.1999
H 1.0850 -1.0399 1.9633
C -2.3960 -1.4673 -0.5828
H -1.9887 -1.7340 -2.6718
C 4.9044 2.1688 2.5129
H 0.3900 0.3946 2.6771
H 0.8357 -2.4026 0.2605
C 1.2518 0.7295 0.7450
C 3.7480 2.9400 2.5666
H -1.7521 -4.1902 -2.6571
C 2.5736 2.4810 1.9792
H -2.9390 -2.0075 0.2040
C -0.9541 -1.2537 -0.0979
C -0.2609 -3.3823 -1.3126
C -3.1492 -0.1531 -0.8067
H -0.4589 -0.6330 -0.8540
H -0.2571 4.5641 -1.8765
H -1.4903 0.3910 1.1942
C -0.8254 3.7351 -1.4947
H 0.2756 -4.3256 -1.1983
N -1.1788 3.5609 -0.2584
H 3.7612 3.9004 3.0630
N -2.4994 0.6944 -1.8106
C -1.7052 -3.6317 -1.7208
H 5.7743 0.3339 1.8151
C 2.5352 1.2464 1.3305
H 1.6754 3.0851 2.0166
C 0.4884 -0.1529 1.7371
H 5.8180 2.5253 2.9672
H -3.2391 0.4183 0.1136
H -1.0769 2.5313 -3.2421
H 0.6145 1.5682 0.4560
C -2.4451 -2.3089 -1.8591
C 3.7020 0.4833 1.2810
C 4.8788 0.9377 1.8662
H 3.6872 -0.4752 0.7760
H -0.6421 -3.1820 0.7912
H -2.9598 0.7313 -2.7029
C -0.2039 -2.5849 -0.0171
H -3.4885 -2.4831 -2.1369
N -1.2898 2.7108 -2.2787
H 0.2446 -2.8226 -2.1059
H -4.1601 -0.3807 -1.1493

**c1ccc(CCCC2CCCCCC2)cc1, C16H24**

Rotational constants (GHz): 0.979, 0.274, 0.241

40
c1ccc(CCCC2CCCCCC2)cc1 C16H24
H 3.7824 -0.0498 -1.9962
C -2.9654 -0.9631 -1.7394
H 0.1105 -2.3221 0.6848
C 0.6559 2.2646 0.5942
C 2.0503 1.7977 0.2716
H -1.6207 -2.4359 0.9060
H -2.6215 0.0935 1.5655
C 3.1102 2.1052 1.1274
H -3.8471 -0.9661 -2.3827
C -0.0410 0.0090 1.5958
H 0.6745 3.3327 0.8205
H 0.9696 -0.3903 1.4752
C -0.8929 -0.4502 0.4099
H -0.4483 -0.4418 2.5065
H 2.9256 2.7149 2.0033
H -3.0119 -3.0563 -1.3260
H -0.4347 -0.0521 -0.5012
C 4.3951 1.6437 0.8696
C 3.5997 0.5536 -1.1178
C -2.3112 0.1218 0.5158
H -0.6488 -3.5223 -1.2009
H 5.6418 0.4996 -0.4563
H 0.6611 1.7215 2.6719
H -4.2535 0.0941 -0.3675
C -0.9527 -2.4741 -1.1587
H -0.9393 1.9352 1.9988
H 1.5080 0.7785 -1.5349
C -2.3277 -2.3494 -1.8054
H 5.2022 1.8960 1.5432
C 4.6437 0.8613 -0.2543
C -0.8455 -1.9779 0.2831
H -0.2229 -1.9202 -1.7582
H 0.0203 2.1413 -0.2845
H -2.2862 -0.2123 -2.1554
H -3.7301 -1.4707 0.1921
C 0.0485 1.5202 1.7899
C -3.3878 -0.5692 -0.3223
H -2.2468 -2.6607 -2.8493
C 2.3150 1.0209 -0.8549
H -2.2778 1.1792 0.2409